Conformers (computed, gas phase, atoms numbered as in the SMILES, hydrogens last, ±0.004 eV)

**CN(CN1CC[C@@](CN)(C[C@@H](O)C(=O)O)C1)c1nnco1**

conformer,shape,energy above the lowest (eV)
1,C1-N2-C3-N4 -73°; N2-C3-N4-C5 -70°; C6-C7-C8-N9 74°; C7-C8-N9-H33 -55°; C6-C7-C10-C11 -175°; hydrogen bond O12-H···N9 1.84 Å; hydrogen bond O15-H···O12 1.85 Å,0.000
2,C1-N2-C3-N4 63°; N2-C3-N4-C5 -178°; C6-C7-C8-N9 -174°; C7-C8-N9-H33 162°; C6-C7-C10-C11 49°; hydrogen bond O12-H···N4 1.82 Å,0.062
3,C1-N2-C3-N4 -87°; N2-C3-N4-C5 73°; C6-C7-C8-N9 64°; C7-C8-N9-H33 -53°; C6-C7-C10-C11 -70°; hydrogen bond O12-H···N9 1.76 Å,0.079
4,C1-N2-C3-N4 93°; N2-C3-N4-C5 175°; C6-C7-C8-N9 179°; C7-C8-N9-H33 -169°; C6-C7-C10-C11 -79°,0.188
5,C1-N2-C3-N4 -92°; N2-C3-N4-C5 -179°; C6-C7-C8-N9 62°; C7-C8-N9-H33 163°; C6-C7-C10-C11 48°; hydrogen bond O12-H···N4 1.84 Å,0.188

**CN(CN1CC[C@@](CN)(C[C@H](O)C(=O)O)C1)c1nnco1**

conformer,shape,energy above the lowest (eV)
1,C1-N2-C3-N4 59°; N2-C3-N4-C5 71°; C6-C7-C8-N9 -164°; C7-C8-N9-H33 73°; C6-C7-C10-C11 169°; hydrogen bond O12-H···N9 1.72 Å; hydrogen bond O15-H···O12 1.89 Å,0.000
2,C1-N2-C3-N4 102°; N2-C3-N4-C5 -59°; C6-C7-C8-N9 171°; C7-C8-N9-H33 56°; C6-C7-C10-C11 -74°; hydrogen bond O12-H···N9 1.81 Å; hydrogen bond O15-H···O12 1.85 Å,0.004
3,C1-N2-C3-N4 105°; N2-C3-N4-C5 65°; C6-C7-C8-N9 173°; C7-C8-N9-H33 56°; C6-C7-C10-C11 -73°; hydrogen bond O12-H···N9 1.86 Å; hydrogen bond O15-H···O12 1.85 Å,0.051
4,C1-N2-C3-N4 105°; N2-C3-N4-C5 -62°; C6-C7-C8-N9 -169°; C7-C8-N9-H33 -56°; C6-C7-C10-C11 97°; hydrogen bond O15-H···N18 1.72 Å,0.102
5,C1-N2-C3-N4 102°; N2-C3-N4-C5 64°; C6-C7-C8-N9 62°; C7-C8-N9-H33 -54°; C6-C7-C10-C11 45°; hydrogen bond O12-H···O14 1.98 Å; hydrogen bond O15-H···N4 1.69 Å,0.165

**CN(C/N=C\[C@@]1(C(C)(C)C/C=N/O)CCSC1)c1nnsn1**

conformer,shape,energy above the lowest (eV)
1,C1-N2-C3-N4 -70°; N2-C3-N4-C5 -170°; N4-C5-C6-C7 100°; C5-C6-C7-C8 -75°; C6-C7-C10-C11 172°,0.000
2,C1-N2-C3-N4 -69°; N2-C3-N4-C5 -175°; N4-C5-C6-C7 -93°; C5-C6-C7-C8 57°; C6-C7-C10-C11 177°,0.067
3,C1-N2-C3-N4 70°; N2-C3-N4-C5 168°; N4-C5-C6-C7 -95°; C5-C6-C7-C8 -60°; C6-C7-C10-C11 74°,0.078
4,C1-N2-C3-N4 58°; N2-C3-N4-C5 -178°; N4-C5-C6-C7 103°; C5-C6-C7-C8 48°; C6-C7-C10-C11 -74°,0.094

**CN(C/N=C\[C@@]1(C(C)(C)C/C=N\O)CCSC1)c1nnsn1**

conformer,shape,energy above the lowest (eV)
1,C1-N2-C3-N4 -71°; N2-C3-N4-C5 -166°; N4-C5-C6-C7 100°; C5-C6-C7-C8 166°; C6-C7-C10-C11 -75°,0.000
2,C1-N2-C3-N4 69°; N2-C3-N4-C5 -172°; N4-C5-C6-C7 102°; C5-C6-C7-C8 53°; C6-C7-C10-C11 -74°,0.090

**CN(C/N=C/c1ccccc1)c1ccccn1**

conformer,shape,energy above the lowest (eV)
1,C1-N2-C3-N4 83°; N2-C3-N4-C5 10°; N4-C5-C6-C7 -180°; C1-N2-C12-C13 9°,0.000
2,C1-N2-C3-N4 74°; N2-C3-N4-C5 118°; N4-C5-C6-C7 178°; C1-N2-C12-C13 14°,0.002
3,C1-N2-C3-N4 72°; N2-C3-N4-C5 117°; N4-C5-C6-C7 177°; C1-N2-C12-C13 14°,0.002
4,C1-N2-C3-N4 78°; N2-C3-N4-C5 -118°; N4-C5-C6-C7 -1°; C1-N2-C12-C13 -161°,0.064

**CN(C/N=C\c1ccccc1)c1ccccn1**

conformer,shape,energy above the lowest (eV)
1,C1-N2-C3-N4 71°; N2-C3-N4-C5 133°; N4-C5-C6-C7 45°; C1-N2-C12-C13 16°,0.000
2,C1-N2-C3-N4 71°; N2-C3-N4-C5 128°; N4-C5-C6-C7 48°; C1-N2-C12-C13 16°,0.000
3,C1-N2-C3-N4 70°; N2-C3-N4-C5 142°; N4-C5-C6-C7 40°; C1-N2-C12-C13 16°,0.002
4,C1-N2-C3-N4 69°; N2-C3-N4-C5 145°; N4-C5-C6-C7 132°; C1-N2-C12-C13 16°,0.002
5,C1-N2-C3-N4 77°; N2-C3-N4-C5 138°; N4-C5-C6-C7 44°; C1-N2-C12-C13 -164°,0.015